## Acidities (calculated, gas phase, 298.15 K, machine-learned potential, ±0.02 eV)

### CC(=O)CN(C)C(=O)CCl

ion formed: atom; deprotonation enthalpy (eV)
CC(=O)[CH-]N(C)C(=O)CCl: C; 14.987
[CH2-]C(=O)CN(C)C(=O)CCl: C; 15.249
CC(=O)CN(C)C(=O)[CH-]Cl: C; 15.586

### OC([SiH3])C(O)CC1CCC1

[O-]C([SiH3])C(O)CC1CCC1: O; 15.344
[O-]C(CC1CCC1)C(O)[SiH3]: O; 15.363